Computed reaction enthalpies from bond strengths (isolated molecules, 298.15 K, bond dissociation enthalpies in kcal/mol, ±0.5 kcal/mol):

N#CCOB(O)O + ClCl → Cl + N#CC(Cl)OB(O)O; broken H-C in N#CCOB(O)O 88.6, Cl-Cl in ClCl 57.8; formed H-Cl in Cl 103.0, C-Cl in N#CC(Cl)OB(O)O 69.2; ΔH 146.4 - 172.2 = -25.8 kcal/mol